Bond lengths and angles, computed (gas phase, atoms numbered as in the SMILES, hydrogens last):

O=COc1nnoc1Oc1c2c(nn1/C=C\O)C[C@@H]2Cl:

{"bond": "O1=C2", "length_angstrom": 1.193}
{"bond": "C2-O3", "length_angstrom": 1.360}
{"bond": "O3-C4", "length_angstrom": 1.360}
{"bond": "C4:N5", "length_angstrom": 1.360}
{"bond": "N5:N6", "length_angstrom": 1.257}
{"bond": "N6:O7", "length_angstrom": 1.440}
{"bond": "O7:C8", "length_angstrom": 1.322}
{"bond": "C8-O9", "length_angstrom": 1.336}
{"bond": "O9-C10", "length_angstrom": 1.363}
{"bond": "C10:C11", "length_angstrom": 1.374}
{"bond": "C11:C12", "length_angstrom": 1.386}
{"bond": "C12:N13", "length_angstrom": 1.322}
{"bond": "N13:N14", "length_angstrom": 1.377}
{"bond": "N14-C15", "length_angstrom": 1.407}
{"bond": "C15=C16", "length_angstrom": 1.339}
{"bond": "C16-O17", "length_angstrom": 1.341}
{"bond": "C12-C18", "length_angstrom": 1.514}
{"bond": "C18-C19", "length_angstrom": 1.582}
{"bond": "C19-Cl20", "length_angstrom": 1.779}
{"bond": "C8:C4", "length_angstrom": 1.361}
{"bond": "N14:C10", "length_angstrom": 1.360}
{"bond": "C19-C11", "length_angstrom": 1.510}

{"angle": "O1-C2-O3", "value_degrees": 125.1}
{"angle": "C2-O3-C4", "value_degrees": 116.7}
{"angle": "O3-C4-N5", "value_degrees": 119.8}
{"angle": "O3-C4-C8", "value_degrees": 133.3}
{"angle": "N5-C4-C8", "value_degrees": 106.9}
{"angle": "C4-N5-N6", "value_degrees": 110.7}
{"angle": "N5-N6-O7", "value_degrees": 107.9}
{"angle": "N6-O7-C8", "value_degrees": 105.8}
{"angle": "O7-C8-O9", "value_degrees": 115.3}
{"angle": "O7-C8-C4", "value_degrees": 108.8}
{"angle": "O9-C8-C4", "value_degrees": 135.9}
{"angle": "C8-O9-C10", "value_degrees": 115.5}
{"angle": "O9-C10-C11", "value_degrees": 135.1}
{"angle": "O9-C10-N14", "value_degrees": 118.0}

C=Cc1cc(S(C)(=O)=O)cc(S(=O)(=O)NC)c1O:

{"bond": "C1=C2", "length_angstrom": 1.336}
{"bond": "C2-C3", "length_angstrom": 1.469}
{"bond": "C3:C4", "length_angstrom": 1.388}
{"bond": "C4:C5", "length_angstrom": 1.393}
{"bond": "C5-S6", "length_angstrom": 1.761}
{"bond": "S6-C7", "length_angstrom": 1.766}
{"bond": "S6=O8", "length_angstrom": 1.433}
{"bond": "S6=O9", "length_angstrom": 1.433}
{"bond": "C5:C10", "length_angstrom": 1.383}
{"bond": "C10:C11", "length_angstrom": 1.393}
{"bond": "C11-S12", "length_angstrom": 1.762}
{"bond": "S12=O13", "length_angstrom": 1.438}
{"bond": "S12=O14", "length_angstrom": 1.421}
{"bond": "S12-N15", "length_angstrom": 1.623}
{"bond": "N15-C16", "length_angstrom": 1.461}
{"bond": "C11:C17", "length_angstrom": 1.406}
{"bond": "C17-O18", "length_angstrom": 1.339}
{"bond": "C17:C3", "length_angstrom": 1.413}

{"angle": "C1-C2-C3", "value_degrees": 124.3}
{"angle": "C2-C3-C4", "value_degrees": 122.2}
{"angle": "C2-C3-C17", "value_degrees": 119.1}
{"angle": "C4-C3-C17", "value_degrees": 118.7}
{"angle": "C3-C4-C5", "value_degrees": 121.0}
{"angle": "C4-C5-S6", "value_degrees": 119.9}
{"angle": "C4-C5-C10", "value_degrees": 120.8}
{"angle": "S6-C5-C10", "value_degrees": 119.3}
{"angle": "C5-S6-C7", "value_degrees": 103.8}
{"angle": "C5-S6-O8", "value_degrees": 107.7}
{"angle": "C5-S6-O9", "value_degrees": 107.7}
{"angle": "C7-S6-O8", "value_degrees": 107.7}
{"angle": "C7-S6-O9", "value_degrees": 107.8}
{"angle": "O8-S6-O9", "value_degrees": 120.9}

CNc1cccc(S(N)(=O)=O)c1/N=C\c1ccccc1:

{"bond": "C1-N2", "length_angstrom": 1.446}
{"bond": "N2-C3", "length_angstrom": 1.384}
{"bond": "C3:C4", "length_angstrom": 1.396}
{"bond": "C4:C5", "length_angstrom": 1.392}
{"bond": "C5:C6", "length_angstrom": 1.386}
{"bond": "C6:C7", "length_angstrom": 1.393}
{"bond": "C7-S8", "length_angstrom": 1.767}
{"bond": "S8-N9", "length_angstrom": 1.635}
{"bond": "S8=O10", "length_angstrom": 1.427}
{"bond": "S8=O11", "length_angstrom": 1.425}
{"bond": "C7:C12", "length_angstrom": 1.393}
{"bond": "C12-N13", "length_angstrom": 1.413}
{"bond": "N13=C14", "length_angstrom": 1.279}
{"bond": "C14-C15", "length_angstrom": 1.470}
{"bond": "C15:C16", "length_angstrom": 1.398}
{"bond": "C16:C17", "length_angstrom": 1.388}
{"bond": "C17:C18", "length_angstrom": 1.390}
{"bond": "C18:C19", "length_angstrom": 1.392}
{"bond": "C19:C20", "length_angstrom": 1.388}
{"bond": "C12:C3", "length_angstrom": 1.410}
{"bond": "C20:C15", "length_angstrom": 1.399}

{"angle": "C1-N2-C3", "value_degrees": 119.8}
{"angle": "N2-C3-C4", "value_degrees": 122.6}
{"angle": "N2-C3-C12", "value_degrees": 118.9}
{"angle": "C4-C3-C12", "value_degrees": 118.5}
{"angle": "C3-C4-C5", "value_degrees": 121.1}
{"angle": "C4-C5-C6", "value_degrees": 120.6}
{"angle": "C5-C6-C7", "value_degrees": 118.6}
{"angle": "C6-C7-S8", "value_degrees": 118.9}
{"angle": "C6-C7-C12", "value_degrees": 121.7}
{"angle": "S8-C7-C12", "value_degrees": 119.3}
{"angle": "C7-S8-N9", "value_degrees": 106.1}
{"angle": "C7-S8-O10", "value_degrees": 107.3}
{"angle": "C7-S8-O11", "value_degrees": 107.8}
{"angle": "N9-S8-O10", "value_degrees": 106.7}